# Conformers (calculated, isolated molecules, atoms numbered as in the SMILES, hydrogens last, ±0.1 kcal/mol)

## CC(C)(C)c1ccoc1NC(=O)[C@@H]1CCC[C@H](/C=N\O)C1

| conformer | shape | relative energy (kcal/mol) |
| --- | --- | --- |
| 1 | C1-C2-C5-C6 -4°; O8-C9-N10-C11 61°; C9-N10-C11-O12 -177°; N10-C11-C13-C14 -166°; C16-C17-C18-N19 159°; C11 on C13 equatorial; C18 on C17 equatorial | 0.00 |
| 2 | C1-C2-C5-C6 72°; O8-C9-N10-C11 -106°; C9-N10-C11-O12 -7°; N10-C11-C13-C14 -137°; C16-C17-C18-N19 155°; C11 on C13 equatorial; C18 on C17 equatorial | 0.04 |
| 3 | C1-C2-C5-C6 -4°; O8-C9-N10-C11 -85°; C9-N10-C11-O12 -2°; N10-C11-C13-C14 -145°; C16-C17-C18-N19 155°; C11 on C13 equatorial; C18 on C17 equatorial | 0.59 |
| 4 | C1-C2-C5-C6 126°; O8-C9-N10-C11 82°; C9-N10-C11-O12 9°; N10-C11-C13-C14 -138°; C16-C17-C18-N19 155°; C11 on C13 equatorial; C18 on C17 equatorial | 0.92 |
| 5 | C1-C2-C5-C6 2°; O8-C9-N10-C11 84°; C9-N10-C11-O12 4°; N10-C11-C13-C14 52°; C16-C17-C18-N19 156°; C11 on C13 equatorial; C18 on C17 equatorial | 2.26 |

## CC(C)(C)c1ccoc1S(=O)(=O)CCl

| conformer | shape | relative energy (kcal/mol) |
| --- | --- | --- |
| 1 | C1-C2-C5-C6 -120°; O8-C9-S10-O11 50°; C9-S10-C13-Cl14 -60° | 0.00 |
| 2 | C1-C2-C5-C6 -130°; O8-C9-S10-O11 -23°; C9-S10-C13-Cl14 -58° | 1.12 |
| 3 | C1-C2-C5-C6 124°; O8-C9-S10-O11 167°; C9-S10-C13-Cl14 178° | 2.09 |